Bonds broken and formed, computed (gas phase, 298.15 K, bond dissociation enthalpies in kJ/mol, ±1.8 kJ/mol):

CC#[N+][O-] + hydrogen chloride, Cl → [O-][N+]#CCl + methane, C; broken C-C in CC#[N+][O-] 408, Cl-H in hydrogen chloride, Cl 431; formed C-Cl in [O-][N+]#CCl 312, C-H in methane, C 438; ΔH 839 - 750 = 89 kJ/mol

COC(=O)C#[N+][O-] + methane, C → methyl acetate, COC(C)=O + C#[N+][O-]; broken C-C in COC(=O)C#[N+][O-] 385, C-H in methane, C 438; formed C-C in methyl acetate, COC(C)=O 395, C-H in C#[N+][O-] 438; ΔH 823 - 833 = -10 kJ/mol